Conformers, calculated (isolated molecules, atoms numbered as in the SMILES, hydrogens last, ±0.1 kcal/mol)

C[C@H]1C[C@](CO)(S(N)(=O)=O)[C@H](F)S1:

conformer: shape, energy above the lowest (kcal/mol)
- 1: C3-C4-C5-O6 172°; C4-C5-O6-H22 56°; C3-C4-S7-N8 -57°; C4-S7-N8-H23 143°; hydrogen bond O6-H···O10 2.08 Å, 0.00
- 2: C3-C4-C5-O6 -45°; C4-C5-O6-H22 -62°; C3-C4-S7-N8 -167°; C4-S7-N8-H23 95°; hydrogen bond O6-H···O9 2.01 Å, 0.10
- 3: C3-C4-C5-O6 -46°; C4-C5-O6-H22 -60°; C3-C4-S7-N8 -50°; C4-S7-N8-H23 138°; hydrogen bond O6-H···O9 2.08 Å, 0.23
- 4: C3-C4-C5-O6 168°; C4-C5-O6-H22 58°; C3-C4-S7-N8 -55°; C4-S7-N8-H23 143°; hydrogen bond O6-H···O10 2.10 Å, 0.78
- 5: C3-C4-C5-O6 173°; C4-C5-O6-H22 52°; C3-C4-S7-N8 -175°; C4-S7-N8-H23 -151°, 1.29

C[C@H]1C[C@](CO)(S(N)(=O)=O)[C@@H](F)S1:

- 1: C3-C4-C5-O6 -45°; C4-C5-O6-H22 -65°; C3-C4-S7-N8 -35°; C4-S7-N8-H23 139°; hydrogen bond O6-H···O9 2.02 Å, 0.00
- 2: C3-C4-C5-O6 -45°; C4-C5-O6-H22 -60°; C3-C4-S7-N8 -172°; C4-S7-N8-H23 -113°; hydrogen bond O6-H···O9 1.99 Å, 1.38
- 3: C3-C4-C5-O6 45°; C4-C5-O6-H22 66°; C3-C4-S7-N8 -42°; C4-S7-N8-H23 137°, 2.13
- 4: C3-C4-C5-O6 44°; C4-C5-O6-H22 69°; C3-C4-S7-N8 60°; C4-S7-N8-H23 -119°, 2.22
- 5: C3-C4-C5-O6 168°; C4-C5-O6-H22 53°; C3-C4-S7-N8 63°; C4-S7-N8-H23 -124°; hydrogen bond O6-H···O9 1.99 Å, 2.48